Proton affinities (computed, isolated molecules, 298.15 K, ±2 kJ/mol)

CCc1nc2ccc(OC(C)=O)cc2[nH]1:

{"ion_formed": "CCc1[nH]c2cc(OC(C)=O)ccc2[nH+]1", "atom": "N", "proton_affinity_kj_per_mol": 977}
{"ion_formed": "CCc1nc2ccc(OC(C)=[OH+])cc2[nH]1", "atom": "O", "proton_affinity_kj_per_mol": 858}
{"ion_formed": "CCc1nc2ccc([OH+]C(C)=O)cc2[nH]1", "atom": "O", "proton_affinity_kj_per_mol": 778}

CCc1nc2ccc(OC)cc2[nH]1:

{"ion_formed": "CCc1[nH]c2cc(OC)ccc2[nH+]1", "atom": "N", "proton_affinity_kj_per_mol": 988}
{"ion_formed": "CCc1nc2ccc([OH+]C)cc2[nH]1", "atom": "O", "proton_affinity_kj_per_mol": 806}

CCc1nc2ccc(S(C)(=O)=O)cc2[nH]1:

{"ion_formed": "CCc1[nH]c2cc(S(C)(=O)=O)ccc2[nH+]1", "atom": "N", "proton_affinity_kj_per_mol": 945}
{"ion_formed": "CCc1nc2ccc(S(C)(=O)=[OH+])cc2[nH]1", "atom": "O", "proton_affinity_kj_per_mol": 851}

CCc1nc2ccc(SC)cc2[nH]1:

{"ion_formed": "CCc1[nH]c2cc(SC)ccc2[nH+]1", "atom": "N", "proton_affinity_kj_per_mol": 978}
{"ion_formed": "CCc1nc2ccc([SH+]C)cc2[nH]1", "atom": "S", "proton_affinity_kj_per_mol": 867}

CCc1nc2ccc([N+](=O)[O-])cc2[nH]1:

{"ion_formed": "CCc1[nH]c2cc([N+](=O)[O-])ccc2[nH+]1", "atom": "N", "proton_affinity_kj_per_mol": 934}

CCc1nc2ccccc2[nH]1:

{"ion_formed": "CCc1[nH]c2ccccc2[nH+]1", "atom": "N", "proton_affinity_kj_per_mol": 978}

CN(C)c1ccc2nc(C(=O)O)[nH]c2c1:

{"ion_formed": "CN(C)c1ccc2[nH+]c(C(=O)O)[nH]c2c1", "atom": "N", "proton_affinity_kj_per_mol": 959}
{"ion_formed": "C[NH+](C)c1ccc2nc(C(=O)O)[nH]c2c1", "atom": "N", "proton_affinity_kj_per_mol": 926}
{"ion_formed": "CN(C)c1ccc2nc(C(O)=[OH+])[nH]c2c1", "atom": "O", "proton_affinity_kj_per_mol": 885}
{"ion_formed": "CN(C)c1ccc2nc(C(=O)[OH2+])[nH]c2c1", "atom": "O", "proton_affinity_kj_per_mol": 794}

CN(C)c1ccc2nc(C(N)=O)[nH]c2c1:

{"ion_formed": "CN(C)c1ccc2[nH+]c(C(N)=O)[nH]c2c1", "atom": "N", "proton_affinity_kj_per_mol": 947}
{"ion_formed": "C[NH+](C)c1ccc2nc(C(N)=O)[nH]c2c1", "atom": "N", "proton_affinity_kj_per_mol": 943}
{"ion_formed": "CN(C)c1ccc2nc(C(N)=[OH+])[nH]c2c1", "atom": "O", "proton_affinity_kj_per_mol": 908}

CN(C)c1ccc2nc(CO)[nH]c2c1:

{"ion_formed": "CN(C)c1ccc2[nH+]c(CO)[nH]c2c1", "atom": "N", "proton_affinity_kj_per_mol": 994}
{"ion_formed": "C[NH+](C)c1ccc2nc(CO)[nH]c2c1", "atom": "N", "proton_affinity_kj_per_mol": 963}

CN(C)c1ccc2nc(O)[nH]c2c1:

{"ion_formed": "CN(C)c1ccc2[nH+]c(O)[nH]c2c1", "atom": "N", "proton_affinity_kj_per_mol": 960}
{"ion_formed": "C[NH+](C)c1ccc2nc(O)[nH]c2c1", "atom": "N", "proton_affinity_kj_per_mol": 960}
{"ion_formed": "CN(C)c1ccc2nc([OH2+])[nH]c2c1", "atom": "O", "proton_affinity_kj_per_mol": 712}

CN(C)c1ccc2nc[nH]c2c1:

{"ion_formed": "CN(C)c1ccc2[nH+]c[nH]c2c1", "atom": "N", "proton_affinity_kj_per_mol": 987}
{"ion_formed": "C[NH+](C)c1ccc2nc[nH]c2c1", "atom": "N", "proton_affinity_kj_per_mol": 954}

CN(C)c1nc2ccc(Br)cc2[nH]1:

{"ion_formed": "CN(C)c1[nH]c2cc(Br)ccc2[nH+]1", "atom": "N", "proton_affinity_kj_per_mol": 979}
{"ion_formed": "C[NH+](C)c1nc2ccc(Br)cc2[nH]1", "atom": "N", "proton_affinity_kj_per_mol": 882}